Computed geometry (gas phase, Å, at the energy minimum)

CC(=O)C[C@@H](O)Oc1ccccc1, C10H12O3

Rotational constants (GHz): 1.870, 0.426, 0.375

25
CC(=O)C[C@@H](O)Oc1ccccc1
C -0.4067 -3.2077 1.8278
C 2.0836 3.2086 -1.1151
H -0.7345 -2.5633 -0.6938
C 2.7207 2.1600 -0.4565
C -1.2600 -0.4929 -0.4739
H 3.7776 2.2171 -0.2376
H 2.4863 0.2061 0.4240
O -2.2422 0.3180 0.0716
H 0.2179 3.9286 -1.8846
C 0.6460 0.9457 -0.3647
C 2.0076 1.0320 -0.0823
H 2.6392 4.0883 -1.4054
H -0.5801 -4.1705 1.3461
C -1.3989 -2.2021 1.3314
H 0.5917 -2.8766 1.5388
O 0.0346 -0.2129 0.0365
C -1.4765 -1.9686 -0.1656
C 0.7260 3.1150 -1.3862
C -0.0071 1.9904 -1.0118
H -1.0696 1.9509 -1.1910
H -2.4341 -0.0232 0.9576
O -2.1139 -1.5708 2.0860
H -2.4716 -2.2529 -0.5072
H -0.4747 -3.3072 2.9061
H -1.2612 -0.3121 -1.5500

CN(C[C@@]1(C)CN[C@@H]2SCC[C@@H]21)c1nc(C(C)(C)S)no1, C14H24N4OS2

Rotational constants (GHz): 0.568, 0.124, 0.115

45
CN(C[C@@]1(C)CN[C@@H]2SCC[C@@H]21)c1nc(C(C)(C)S)no1
C 1.3777 -1.2658 3.1618
C 2.8909 -0.0451 1.5418
C -0.7526 1.1676 -0.2291
H 3.1362 0.7239 2.2774
H -1.8484 0.9038 -4.2997
H 2.2754 -1.8683 3.3550
C -3.0688 1.8444 -2.7930
H -1.3071 2.5277 -3.8506
H -4.9335 0.9323 -2.1637
H -4.8762 1.4151 -3.8693
H 3.4747 -3.0085 1.5999
C -4.3028 0.9885 -3.0475
N -2.6178 0.2611 -0.9737
H 0.7399 1.2855 2.5623
H 0.2957 -1.2883 0.1189
C 0.4619 0.5609 1.7920
H 1.6394 -2.9247 -0.8334
N 0.3534 1.2862 0.5290
H 2.0674 2.4231 0.8280
C 1.0843 2.5374 0.3839
C 2.7795 -3.4524 0.8886
H 0.0339 -2.7251 3.7562
H -2.7464 2.3269 -4.8649
O -1.5872 0.1464 0.0029
H -4.0007 -0.0222 -3.3163
H -2.4804 4.0285 -2.0677
H 2.9767 0.3951 0.5487
S -3.6830 3.5151 -2.3539
C 2.1136 -2.4095 0.0025
N 0.1775 -2.0721 2.9988
H 3.6413 -0.8293 1.6254
C -2.2702 1.3253 -1.6381
S 1.4042 -4.2474 1.7580
H 3.3086 -4.2075 0.3114
C -2.1824 1.9085 -4.0336
H 1.2587 -0.5538 3.9800
H 2.8367 -1.7074 -0.4129
H -0.5104 0.1511 2.0565
H 1.1883 2.7763 -0.6697
C 0.3282 -2.7444 1.7245
N -1.1136 1.9372 -1.2227
C 1.4912 -0.5838 1.7941
H -0.6405 -3.0693 1.3544
C 1.0263 -1.7025 0.8101
H 0.5608 3.3596 0.8777

CN(C[C@@]1(C)CN[C@@H]2SCC[C@H]21)c1nc(C(C)(C)S)no1, C14H24N4OS2

Rotational constants (GHz): 0.382, 0.172, 0.136

45
CN(C[C@@]1(C)CN[C@@H]2SCC[C@H]21)c1nc(C(C)(C)S)no1
H -2.5740 -0.1670 -2.1909
C -0.8499 1.7797 -0.6516
N 0.6500 -1.0157 1.1701
H 1.1181 1.0950 0.0693
O 0.2703 -0.3773 3.2629
H -3.3186 1.3862 -2.5886
H -1.0078 3.3880 0.7950
H -2.4553 3.1770 -0.2005
C -2.4066 0.7953 -2.6773
C 1.4612 -1.6766 2.0583
H -1.0320 2.4081 -2.6787
H -1.1824 -0.3066 -0.1735
N -0.9398 0.6931 1.6197
N 1.1743 1.2718 -2.0304
C -2.0528 0.5791 -4.1611
C 2.4714 -2.6801 1.5975
C -1.1730 1.4747 -2.1191
H -2.5110 0.7633 0.2717
H 2.8426 -1.2729 -0.2960
H 1.2555 -3.3304 -0.0725
C -1.3636 3.1429 -0.2065
C -0.0296 -0.2347 1.9676
C -0.0103 0.5828 -2.5116
S 3.7138 -1.7935 0.5791
H -2.5651 0.5711 2.9712
C 0.7256 1.7589 -0.6964
H -2.5748 -0.2703 -4.5932
N 1.2971 -1.3665 3.3121
C -1.4224 0.6709 0.2411
H -2.2478 2.1674 2.2675
H -1.0055 3.9203 -0.8822
S -0.2320 0.2833 -4.2802
H 1.1339 2.7533 -0.5205
H 3.9826 -3.9786 2.3984
H -2.2883 1.4668 -4.7446
H 1.3318 2.0695 -2.6375
H 2.5189 -4.4731 0.4114
C 3.2314 -3.2839 2.7712
H 2.5410 -3.8240 3.4173
C 1.7788 -3.7639 0.7768
C -1.7834 1.2668 2.6565
H -1.1794 1.5289 3.5198
H 1.0547 -4.2931 1.3994
H 3.7200 -2.5133 3.3628
H -0.0676 -0.3725 -1.9836

CN(C[C@@]1(C)CN[C@H]2SCC[C@H]21)c1nc(C(C)(C)S)no1, C14H24N4OS2

Rotational constants (GHz): 0.398, 0.160, 0.130

45
CN(C[C@@]1(C)CN[C@H]2SCC[C@H]21)c1nc(C(C)(C)S)no1
N -3.4267 -1.3426 -0.9400
H 4.7239 2.4363 0.1120
H 0.2555 1.2046 -0.8190
H -0.8067 -3.6673 -3.6059
C -1.8491 -2.9863 -1.8510
C -0.1272 1.6870 0.0785
H 0.0963 2.9891 2.5074
C 0.9128 -0.2082 1.4514
H -0.2169 -2.1183 -2.9794
H 0.0332 -0.7027 1.8644
C -2.5051 2.3706 0.5392
H 2.4889 2.4102 -0.9271
C 2.1869 1.7592 1.1343
H -1.7565 -2.1873 -3.8498
H -3.3854 1.9251 0.9924
H 0.1381 -2.9794 -0.5470
H 2.3142 2.7983 1.4461
N -1.5378 1.3367 0.2114
C -1.1044 -2.7219 -3.1566
C -1.9629 0.1894 -0.3381
O -3.2792 -0.0552 -0.3473
S 4.5131 0.3247 1.2579
H -3.6203 -4.0318 -1.1634
H 2.3961 0.6582 -0.7191
C -3.0886 -3.8380 -2.0921
N 2.0332 -0.2811 2.3892
H 1.1228 -0.6617 0.4773
C 4.2721 1.4731 -0.1236
H 3.2339 1.3129 3.0195
C 2.7667 1.5822 -0.2730
N -1.2370 -0.7634 -0.8634
H -2.0536 3.0533 1.2520
C 0.1310 1.8995 2.5691
H -2.7956 -4.7862 -2.5409
C 2.9522 0.8158 2.0931
H -3.7644 -3.3204 -2.7706
S -0.7928 -3.9314 -0.6875
C -2.1982 -1.6823 -1.2039
H -2.8110 2.9305 -0.3477
H -0.8798 1.5281 2.7364
H 0.7335 1.6215 3.4313
H 4.7561 1.0648 -1.0081
C 0.7207 1.3036 1.2921
H 2.4964 -1.1776 2.3700
H -0.0781 2.7685 -0.0705

CN([C@@H]1CC[C@@H]2OCCC[C@@H]2C1)[C@@H]1CCCCS1, C15H27NOS

Rotational constants (GHz): 0.856, 0.191, 0.182

45
CN([C@@H]1CC[C@@H]2OCCC[C@@H]2C1)[C@@H]1CCCCS1
C -0.7710 -1.4578 1.5836
H -2.2358 2.3785 -3.9395
S 1.3241 2.7154 -2.8964
C -1.4061 2.7660 -3.3434
C 0.7628 2.3399 -1.1987
H 0.1843 -1.5910 3.5117
H 0.0846 2.2511 -4.8334
H -0.0579 1.2360 2.2713
N 0.7273 0.8949 -0.9757
H 2.0678 -0.7180 -0.8632
H 1.5303 2.8227 -0.5734
H -2.6209 3.0697 -1.5949
C 1.4122 -0.3332 2.2162
C -0.3616 -1.0010 0.1873
O 1.2686 -2.6812 2.1509
H -1.9845 -2.8970 2.6128
C -0.6163 -3.9701 1.3698
H -1.4226 -0.6893 2.0139
H -0.1783 1.0046 -3.6065
H -2.3533 -2.7566 0.9012
C 0.5590 -3.8942 2.3242
H 0.4798 -1.6063 -0.1495
H 1.8928 -0.0331 3.1471
C 0.0017 0.4872 0.2378
C 0.6923 0.8502 1.5770
C -0.5699 3.0508 -0.9635
H 1.3988 1.6674 1.4180
H -0.2412 -3.9576 0.3448
H -1.1535 -4.9091 1.5139
H 0.2064 -3.9719 3.3618
H -0.3960 4.1099 -1.1590
C -0.1206 2.0801 -3.7774
C -1.5341 -2.7813 1.6220
H 2.2036 -0.6843 1.5542
H 2.7440 0.8137 -0.2803
C 0.4873 -1.5297 2.4571
H -0.9490 1.0137 0.2138
C -1.6988 2.5505 -1.8615
H 2.5030 0.5466 -2.0108
H -0.8564 2.9736 0.0867
H -1.1683 -1.1454 -0.5338
H -1.8678 1.4854 -1.6848
H 1.2785 -4.6910 2.1467
H -1.3261 3.8358 -3.5489
C 2.0806 0.3553 -1.0289

CN([C@@H]1CC[C@@H]2OCCC[C@@H]2C1)[C@H]1CCCCS1, C15H27NOS

Rotational constants (GHz): 0.838, 0.183, 0.166

45
CN([C@@H]1CC[C@@H]2OCCC[C@@H]2C1)[C@H]1CCCCS1
H -3.1700 -1.1278 0.9187
C 0.2701 -2.2485 -1.3180
H 0.9389 -3.0736 -1.5498
H 5.2650 -2.1276 -0.8403
N 0.7680 -1.5094 -0.1697
H -0.7002 -2.6745 -1.0702
S 2.0724 0.4964 -1.5612
C -2.4608 -0.8423 1.6987
H -3.8366 0.8896 -0.5449
H 4.7338 -0.9935 0.3851
C 4.7644 -0.1809 -1.6037
C -1.9112 1.2041 0.3239
C -0.2343 -0.6487 0.4671
C -1.0904 -1.4762 1.4409
C -1.1553 0.1368 -0.4705
C 3.1335 -1.9202 -0.7130
C -3.8018 2.8545 0.3448
H -2.8485 2.0391 -1.4300
C 2.0601 -0.9086 -0.3376
H -1.6252 0.9756 2.4689
H 5.7903 0.1826 -1.5071
H 3.9406 1.3592 -0.3346
H -4.5630 2.9447 2.3896
H -1.2223 -2.4771 1.0285
H 4.6352 -0.5292 -2.6306
C -3.6954 2.5760 1.8476
H 3.0421 -2.7658 -0.0267
H -1.8705 -0.5432 -0.9424
O -3.6276 1.1820 2.0895
H -4.8469 2.9421 0.0486
C -2.3585 0.6670 1.7096
H -2.8051 3.0584 2.2691
H -2.8790 -1.1842 2.6447
C 3.8064 0.9699 -1.3467
C 4.5416 -1.3372 -0.6361
H 2.3301 -0.4522 0.6189
H 0.3340 0.0874 1.0431
H 0.1548 -1.6321 -2.2170
H -0.5404 -1.5983 2.3750
H -1.2276 2.0446 0.4842
H 2.9541 -2.2881 -1.7243
C -3.1328 1.7162 -0.4276
H 3.9759 1.7907 -2.0422
H -0.5893 0.6157 -1.2690
H -3.3185 3.8064 0.1168